# Conformers, calculated (gas phase, atoms numbered as in the SMILES, hydrogens last, ±0.004 eV)

## Cc1noc(C(=O)N[C@H]2CCSC2)n1

| conformer | shape | ΔE (eV) |
| --- | --- | --- |
| 1 | O4-C5-C6-O7 0°; C5-C6-N8-C9 174°; C6-N8-C9-C10 167° | 0.000 |
| 2 | O4-C5-C6-O7 -2°; C5-C6-N8-C9 179°; C6-N8-C9-C10 155° | 0.025 |
| 3 | O4-C5-C6-O7 176°; C5-C6-N8-C9 -177°; C6-N8-C9-C10 79° | 0.051 |
| 4 | O4-C5-C6-O7 1°; C5-C6-N8-C9 -180°; C6-N8-C9-C10 -59° | 0.070 |
| 5 | O4-C5-C6-O7 177°; C5-C6-N8-C9 175°; C6-N8-C9-C10 155° | 0.098 |

## Cc1noc(/C=C/C#Cc2csnc2C(=O)OC[Si](C)(C)C)n1

| conformer | shape | ΔE (eV) |
| --- | --- | --- |
| 1 | O4-C5-C6-C7 -2°; N13-C14-C15-O16 143°; C14-C15-O17-C18 -178°; C15-O17-C18-Si19 66°; O17-C18-Si19-C20 14° | 0.000 |
| 2 | O4-C5-C6-C7 -179°; N13-C14-C15-O16 -171°; C14-C15-O17-C18 179°; C15-O17-C18-Si19 -94°; O17-C18-Si19-C20 -63° | 0.016 |
| 3 | O4-C5-C6-C7 0°; N13-C14-C15-O16 174°; C14-C15-O17-C18 180°; C15-O17-C18-Si19 -178°; O17-C18-Si19-C20 -61° | 0.030 |
| 4 | O4-C5-C6-C7 180°; N13-C14-C15-O16 -178°; C14-C15-O17-C18 177°; C15-O17-C18-Si19 -94°; O17-C18-Si19-C20 57° | 0.037 |
| 5 | O4-C5-C6-C7 1°; N13-C14-C15-O16 -177°; C14-C15-O17-C18 179°; C15-O17-C18-Si19 -94°; O17-C18-Si19-C20 178° | 0.040 |

## Cc1noc(CCCc2cnc3ccccc3c2)n1

| conformer | shape | ΔE (eV) |
| --- | --- | --- |
| 1 | O4-C5-C6-C7 -126°; C5-C6-C7-C8 66°; C6-C7-C8-C9 -74°; C7-C8-C9-C10 -70° | 0.000 |
| 2 | O4-C5-C6-C7 -135°; C5-C6-C7-C8 72°; C6-C7-C8-C9 -67°; C7-C8-C9-C10 -71° | 0.000 |
| 3 | O4-C5-C6-C7 71°; C5-C6-C7-C8 62°; C6-C7-C8-C9 65°; C7-C8-C9-C10 84° | 0.034 |
| 4 | O4-C5-C6-C7 -154°; C5-C6-C7-C8 65°; C6-C7-C8-C9 -180°; C7-C8-C9-C10 -94° | 0.089 |

## Cc1noc(CNC(N)=O)n1

| conformer | shape | ΔE (eV) |
| --- | --- | --- |
| 1 | O4-C5-C6-N7 172°; C5-C6-N7-C8 165°; C6-N7-C8-N9 -170°; N7-C8-N9-H18 -29° | 0.000 |
| 2 | O4-C5-C6-N7 -105°; C5-C6-N7-C8 -89°; C6-N7-C8-N9 19°; N7-C8-N9-H18 171°; hydrogen bond N9-H···N11 2.15 Å | 0.028 |
| 3 | O4-C5-C6-N7 25°; C5-C6-N7-C8 70°; C6-N7-C8-N9 -169°; N7-C8-N9-H18 -168° | 0.052 |

## Cc1noc(N(C)c2ccncc2C)n1

| conformer | shape | ΔE (eV) |
| --- | --- | --- |
| 1 | O4-C5-N6-C7 -164°; C5-N6-C8-C9 -121° | 0.000 |
| 2 | O4-C5-N6-C7 -17°; C5-N6-C8-C9 117° | 0.011 |
| 3 | O4-C5-N6-C7 179°; C5-N6-C8-C9 126° | 0.015 |
| 4 | O4-C5-N6-C7 -177°; C5-N6-C8-C9 -46° | 0.040 |

## Cc1noc(/N=C/N(CC=O)c2nnon2)n1

| conformer | shape | ΔE (eV) |
| --- | --- | --- |
| 1 | O4-C5-N6-C7 175°; N6-C7-N8-C9 -7°; C7-N8-C9-C10 -90°; N8-C9-C10-O11 -2°; C7-N8-C12-N13 174° | 0.000 |
| 2 | O4-C5-N6-C7 -3°; N6-C7-N8-C9 -7°; C7-N8-C9-C10 -84°; N8-C9-C10-O11 -2°; C7-N8-C12-N13 -10° | 0.044 |
| 3 | O4-C5-N6-C7 172°; N6-C7-N8-C9 -2°; C7-N8-C9-C10 -90°; N8-C9-C10-O11 -169°; C7-N8-C12-N13 -6° | 0.065 |
| 4 | O4-C5-N6-C7 5°; N6-C7-N8-C9 7°; C7-N8-C9-C10 86°; N8-C9-C10-O11 4°; C7-N8-C12-N13 -171° | 0.074 |
| 5 | O4-C5-N6-C7 169°; N6-C7-N8-C9 -1°; C7-N8-C9-C10 -73°; N8-C9-C10-O11 178°; C7-N8-C12-N13 174° | 0.097 |